A relaxed molecule: computed positions (Å); atoms in the order of the SMILES, hydrogens last

atom x y z
C1 2.113 -0.400 -0.123
N2 1.014 -0.640 0.804
C3 1.543 -0.993 2.113
C4 0.106 0.497 0.888
C5 -1.089 0.358 -0.067
N6 -2.101 1.286 0.361
O7 -1.549 -0.975 -0.012
C8 -0.754 0.744 -1.498
C9 -1.481 0.143 -2.614
O10 -0.136 -0.247 -2.312
H11 2.750 0.431 0.213
H12 1.731 -0.180 -1.114
H13 2.727 -1.297 -0.190
H14 2.177 -1.873 2.020
H15 2.142 -0.184 2.554
H16 0.724 -1.229 2.790
H17 0.614 1.455 0.718
H18 -0.313 0.526 1.896
H19 -2.903 1.220 -0.252
H20 -2.413 1.038 1.291
H21 -0.742 -1.505 0.085
H22 -0.350 1.744 -1.617
H23 -2.218 -0.618 -2.398
H24 -1.593 0.699 -3.535

SMILES: CN(C)C[C@](N)(O)[C@@H]1CO1